Calculated bond strengths of CSCC(=O)C[N+](=O)[O-] (isolated molecules, 298.15 K, ±2 kJ/mol)

bond: radicals formed, bond dissociation enthalpy (kJ/mol)
C-S: methyl radical ([CH3]) + O=C(C[S])C[N+](=O)[O-], 315.2
C-S: C[S] + [CH2]C(=O)C[N+](=O)[O-], 279.2
C-C: [CH2]SC + O=[C]C[N+](=O)[O-], 326.9
C-C: CSC[C]=O + [CH2][N+](=O)[O-], 337.1
C-H: [CH2]SCC(=O)C[N+](=O)[O-] + hydrogen atom ([H]), 396.1
C-H: CS[CH]C(=O)C[N+](=O)[O-] + hydrogen atom ([H]), 345.3
C-H: CSCC(=O)[CH][N+](=O)[O-] + hydrogen atom ([H]), 396.9
C-N: [CH2]C(=O)CSC + O=[N+][O-], 212.7